# Enthalpies of isomers, calculated (isolated molecules, 298.15 K)

## C9H12FN3S (±1 kJ/mol)

isomer: enthalpy above the lowest of these (kJ/mol)
Fc1[nH]ncc1/N=C/[C@H]1CCCSC1: 0.0
Fc1[nH]ncc1/N=C\[C@H]1CCCSC1: 11.3

## C5H2FN3 (±1.7 kJ/mol)

N#Cc1nccc(F)n1: 0.0
N#Cc1ccc(F)nn1: 98.5

## C14H20S (±1 kJ/mol)

CS[C@H]1CCC[C@@H](Cc2ccccc2)C1: 0.0
CS[C@H]1CCC[C@H](Cc2ccccc2)C1: 0.3

## C9H17NO (±2 kJ/mol)

CN(C)[C@H]1CCC=C1CCO: 0.0
CC(=O)C[C@H]1CC[C@@H]1N(C)C: 17.2
COC[C@H]1CCC=C1N(C)C: 38.1

## C6H9FO2 (±1.7 kJ/mol)

O=C(O)[C@H]1CCC[C@@H]1F: 0.0
CC[C@H]1COC(=O)[C@@H]1F: 60.5
CC(=O)O/C=C(\C)CF: 93.1

## C13H12 (±1 kJ/mol)

C#CC/C=C/C=C/c1ccccc1: 0.0
C#CC/C=C\C=C\c1ccccc1: 8.0
C#CC/C=C/C=C\c1ccccc1: 9.1
C#CC/C=C\C=C/c1ccccc1: 18.1